Geometry (computed, gas phase, Å, at the energy minimum)

52
C18H28N2O4
O 0.1136 -0.2376 -0.4343
H 4.4171 -1.0152 -1.2544
H -1.9125 1.9070 -1.8305
H -1.8596 -0.3990 -1.0400
H 1.0437 -1.4323 1.5306
C -1.6416 -1.1344 0.9622
H -0.8703 1.5966 1.0138
C 0.1067 -2.4745 -1.5848
C -0.9152 -0.8728 2.2497
C -1.5511 1.3165 0.2038
H -2.7126 -1.0976 1.1530
H 2.0575 -1.4901 -3.8581
H -3.0908 1.0523 1.7055
C 0.1916 -0.3402 4.6043
O -3.8626 1.0035 -0.2133
C 3.8405 0.3587 0.3159
H 3.3851 1.0999 -0.3391
H 3.1315 -2.4500 -2.8489
H 0.4341 -3.1378 -3.6366
H 2.3474 -0.0004 -1.9838
H 3.2719 0.3382 1.2443
C 2.1429 -1.9973 -2.8964
C -2.9618 1.5379 0.7383
H 1.3837 -4.0135 -2.4557
H -1.4006 -2.1372 0.6095
H 4.8596 0.6777 0.5341
H 0.3964 -2.9014 -0.6254
H -0.2438 2.1192 -1.3004
H -1.4958 4.3220 -1.5028
H -3.7334 3.4861 -0.9208
C -1.2839 2.2250 -0.9937
H -0.9277 4.0231 0.1400
C 3.8433 -1.0172 -0.3215
C 0.4656 -1.0867 2.3761
C 1.9564 -0.9953 -1.7597
H -4.7459 1.0998 0.1509
C -1.2797 -0.1424 -0.1481
C 1.0339 -0.8087 3.5961
C 0.4473 -0.9826 -1.5762
N -1.1116 -0.1496 4.4407
H -3.2767 4.7485 0.2345
N -1.6647 -0.4170 3.2552
C 0.9988 -3.0296 -2.7121
O 2.5284 -1.4918 -0.5580
H 4.3071 -1.7426 0.3460
C -3.0325 3.7515 -0.1243
C -1.6095 3.6686 -0.6361
H 0.0040 -0.5124 -2.4666
H -0.9519 -2.6692 -1.7481
H 0.5669 -0.1041 5.5906
O -3.2297 2.8923 0.9958
H 2.0904 -0.9439 3.7787
SMILES: CCO[C@H]1CCC[C@H]1O[C@@H](Cc1cccnn1)[C@H]1CCCO[C@H]1O